Enthalpies of homolysis of C=CCC=NCS(C)(=O)=O, calculated (isolated molecules, 298.15 K, ±2 kJ/mol)

| bond | radicals formed | enthalpy of homolysis (kJ/mol) |
| --- | --- | --- |
| C-C | [CH]=C (vinyl radical) + [CH2]C=NCS(C)(=O)=O | 375.7 |
| C-C | [CH2]C=C (allyl radical) + [CH]=NCS(C)(=O)=O | 331.1 |
| C-N | C=CCC=[N] + [CH2]S(C)(=O)=O | 329.1 |
| C-S | [CH2]N=CCC=C + C[S](=O)=O | 255.1 |
| C-S | C=CCC=NC[S](=O)=O + [CH3] (methyl radical) | 306.3 |
| C-H | [CH]=CCC=NCS(C)(=O)=O + [H] (hydrogen atom) | 465.4 |
| C-H | C=[C]CC=NCS(C)(=O)=O + [H] (hydrogen atom) | 452.4 |
| C-H | C=C[CH]C=NCS(C)(=O)=O + [H] (hydrogen atom) | 330.8 |
| C-H | C=CC[C]=NCS(C)(=O)=O + [H] (hydrogen atom) | 415.2 |
| C-H | C=CCC=N[CH]S(C)(=O)=O + [H] (hydrogen atom) | 390.8 |
| C-H | [CH2]S(=O)(=O)CN=CCC=C + [H] (hydrogen atom) | 438.0 |